Bond lengths and angles of CC(=O)Nc1cc(NC(C)=O)nnn1, computed (isolated molecules, atoms numbered as in the SMILES, hydrogens last)

bond,length (Å)
C1-C2,1.507
C2=O3,1.210
C2-N4,1.382
N4-C5,1.382
C5:C6,1.385
C6:C7,1.385
C7-N8,1.382
N8-C9,1.382
C9-C10,1.507
C9=O11,1.210
C7:N12,1.345
N12:N13,1.312
N13:N14,1.312
N14:C5,1.345
C1-H15,1.084
C1-H16,1.088
C1-H17,1.090
N4-H18,1.007
C6-H19,1.074
N8-H20,1.008
C10-H21,1.090
C10-H22,1.084
C10-H23,1.088

angle,value (degrees)
C1-C2-O3,123.2
C1-C2-N4,113.8
O3-C2-N4,123.0
C2-N4-C5,127.9
N4-C5-C6,125.1
N4-C5-N14,111.8
C6-C5-N14,123.0
C5-C6-C7,113.1
C6-C7-N8,125.1
C6-C7-N12,123.0
N8-C7-N12,111.9
C7-N8-C9,128.0
N8-C9-C10,113.6
N8-C9-O11,123.0